Vibrations, calculated (gas phase, harmonic)

CS(=O)(=O)[C@]12CNC[C@H]1C[C@H](C(F)F)N2, C8H14F2N2O2S:

Vibrational wavenumbers, cm⁻¹: 33, 66, 72, 95, 136, 155, 194, 201, 226, 262, 278, 316, 336, 357, 394, 404, 430, 486, 510, 547, 570, 600, 660, 664, 743, 768, 809, 858, 883, 914, 952, 965, 970, 976, 1000, 1040, 1059, 1077, 1094, 1113, 1127, 1132, 1157, 1165, 1184, 1191, 1233, 1248, 1287, 1308, 1320, 1329, 1340, 1345, 1357, 1363, 1371, 1373, 1387, 1447, 1459, 1460, 1471, 1481, 1486, 1494, 1509, 3002, 3026, 3028, 3062, 3067, 3092, 3112, 3125, 3126, 3129, 3165, 3181, 3507, 3546
Zero-point energy: 147.8 kcal/mol
Entropy at 298.15 K (vibrations below 60 cm^-1 counted as 60): 496.6 J/(mol K)
Rotational constants (GHz): 0.848, 0.399, 0.335

CS(=O)(=O)[C@]12CNC[C@H]1C[C@@H](C(F)F)N2, C8H14F2N2O2S:

Vibrational wavenumbers, cm⁻¹: 50, 62, 70, 100, 118, 166, 190, 202, 232, 252, 284, 315, 340, 366, 384, 416, 434, 487, 525, 544, 566, 606, 622, 693, 740, 760, 833, 859, 890, 911, 940, 965, 966, 978, 992, 1009, 1047, 1090, 1103, 1112, 1123, 1129, 1148, 1172, 1178, 1198, 1224, 1252, 1280, 1302, 1324, 1330, 1341, 1346, 1351, 1361, 1372, 1375, 1388, 1438, 1459, 1462, 1468, 1473, 1489, 1497, 1506, 3031, 3047, 3054, 3061, 3062, 3097, 3099, 3122, 3128, 3136, 3164, 3174, 3494, 3548
Zero-point energy: 147.8 kcal/mol
Entropy at 298.15 K (vibrations below 60 cm^-1 counted as 60): 497.3 J/(mol K)
Rotational constants (GHz): 0.805, 0.418, 0.340